Computed geometry (gas phase, Å, at the energy minimum):

CN(C)/C(=C\Cc1ccccc1)C1CC1, C14H19N:

34
CN(C)/C(=C\Cc1ccccc1)C1CC1
C 0.15 1.54 2.81
N 0.32 1.70 1.37
C 0.81 3.03 1.05
C 1.01 0.61 0.76
C 0.37 -0.55 0.56
C -1.09 -0.78 0.80
C -1.74 -1.44 -0.39
C -1.89 -0.72 -1.58
C -2.48 -1.31 -2.70
C -2.92 -2.63 -2.64
C -2.77 -3.35 -1.46
C -2.19 -2.76 -0.35
C 2.44 0.82 0.42
C 3.15 -0.05 -0.57
C 2.82 1.37 -0.94
H -0.30 0.58 3.03
H 1.11 1.61 3.35
H -0.51 2.33 3.18
H 0.87 3.15 -0.03
H 1.80 3.24 1.47
H 0.11 3.76 1.44
H 0.95 -1.39 0.17
H -1.24 -1.42 1.68
H -1.56 0.18 1.00
H -1.54 0.30 -1.63
H -2.59 -0.74 -3.61
H -3.38 -3.09 -3.51
H -3.11 -4.38 -1.41
H -2.08 -3.32 0.57
H 3.05 1.19 1.24
H 4.18 -0.29 -0.37
H 2.59 -0.83 -1.06
H 3.62 2.09 -0.99
H 2.02 1.52 -1.64

Rotational constants (GHz): 1.032, 0.311, 0.280

COCCOC(=O)OC[N+](=O)[O-], C5H9NO6:

21
COCCOC(=O)OC[N+](=O)[O-]
C -3.75 1.32 0.67
O -2.47 1.20 0.09
C -2.26 -0.09 -0.43
C -0.87 -0.15 -0.99
O 0.05 -0.15 0.12
C 1.31 -0.04 -0.23
O 1.76 0.07 -1.33
O 2.06 -0.06 0.91
C 3.42 -0.07 0.69
N 3.90 -1.45 0.29
O 5.11 -1.54 0.16
O 3.08 -2.33 0.14
H -4.54 1.14 -0.07
H -3.88 0.60 1.49
H -3.84 2.33 1.05
H -2.97 -0.30 -1.24
H -2.38 -0.85 0.35
H -0.72 -1.06 -1.57
H -0.67 0.71 -1.62
H 3.73 0.58 -0.12
H 3.92 0.16 1.62

Rotational constants (GHz): 3.247, 0.333, 0.327

CCOc1cc(N[C@H](Oc2nnn[nH]2)N(C)c2c[nH]cn2)[nH]n1, C11H16N10O2:

39
CCOc1cc(N[C@H](Oc2nnn[nH]2)N(C)c2c[nH]cn2)[nH]n1
C -0.85 -1.55 -5.47
C 0.60 -1.16 -5.32
O 1.13 -1.56 -4.05
C 0.84 -0.77 -3.01
C 1.25 -1.03 -1.69
C 0.73 0.03 -0.98
N 0.81 0.37 0.37
C -0.41 0.45 1.09
O -0.39 1.67 1.94
C -0.44 2.81 1.27
N -0.74 3.02 0.01
N -0.69 4.38 -0.14
N -0.39 4.97 0.95
N -0.22 3.98 1.87
N -0.71 -0.63 1.96
C -2.09 -0.66 2.41
C 0.21 -0.96 2.96
C -0.05 -1.38 4.24
N 1.19 -1.64 4.78
C 2.12 -1.35 3.85
N 1.57 -0.94 2.73
N 0.08 0.82 -1.85
N 0.12 0.34 -3.12
H -0.98 -2.62 -5.33
H -1.46 -1.02 -4.74
H -1.20 -1.29 -6.47
H 1.22 -1.67 -6.05
H 0.73 -0.08 -5.43
H 1.81 -1.87 -1.31
H 1.52 -0.14 0.89
H -1.23 0.58 0.39
H 0.04 4.19 2.82
H -2.74 -0.44 1.57
H -2.33 -1.67 2.77
H -2.29 0.06 3.21
H -0.96 -1.53 4.79
H 1.37 -1.98 5.71
H 3.18 -1.45 4.02
H -0.34 1.71 -1.64

Rotational constants (GHz): 0.313, 0.167, 0.122

C[C@H]1C[C@]23CCCCC[C@@]2([N+](=O)[O-])OC[C@]3(Br)[C@@](C)(Cl)C1, C15H23BrClNO3:

44
C[C@H]1C[C@]23CCCCC[C@@]2([N+](=O)[O-])OC[C@]3(Br)[C@@](C)(Cl)C1
C 0.27 0.07 3.54
C 0.71 0.12 2.08
C -0.51 0.16 1.17
C -0.23 0.15 -0.35
C -1.49 0.69 -1.05
C -2.79 -0.08 -0.80
C -3.07 -1.15 -1.85
C -2.08 -2.30 -1.84
C -0.62 -1.90 -2.07
C 0.21 -1.25 -0.96
N 0.36 -2.32 0.17
O -0.66 -2.68 0.74
O 1.47 -2.75 0.41
O 1.47 -1.09 -1.50
C 2.14 -0.06 -0.82
C 1.07 1.01 -0.63
Br 0.97 1.94 -2.37
C 1.47 2.02 0.46
C 2.75 2.77 0.14
Cl 0.18 3.29 0.62
C 1.63 1.32 1.83
H 1.14 0.07 4.20
H -0.34 0.93 3.78
H -0.30 -0.84 3.74
H 1.27 -0.79 1.88
H -1.17 -0.66 1.42
H -1.06 1.08 1.38
H -1.60 1.72 -0.71
H -1.33 0.75 -2.12
H -3.61 0.64 -0.82
H -2.81 -0.53 0.20
H -3.06 -0.68 -2.83
H -4.07 -1.55 -1.70
H -2.17 -2.87 -0.91
H -2.34 -2.99 -2.64
H -0.56 -1.21 -2.91
H -0.04 -2.78 -2.35
H 2.51 -0.42 0.15
H 2.97 0.26 -1.43
H 3.56 2.06 -0.03
H 2.64 3.40 -0.73
H 3.02 3.39 1.00
H 1.47 2.08 2.59
H 2.67 1.01 1.92

Rotational constants (GHz): 0.326, 0.244, 0.201

C#CCOC(=O)CF, C5H5FO2:

13
C#CCOC(=O)CF
C -0.69 2.73 -1.90
C -0.71 1.95 -0.99
C -0.77 1.03 0.13
O 0.13 -0.06 -0.14
C 0.17 -0.99 0.83
O -0.47 -0.94 1.85
C 1.13 -2.08 0.43
F 1.20 -3.04 1.40
H -0.67 3.42 -2.72
H -0.46 1.52 1.06
H -1.77 0.64 0.28
H 0.80 -2.53 -0.50
H 2.12 -1.64 0.28

Rotational constants (GHz): 7.471, 0.875, 0.791